## Calculated enthalpies of isomers (isolated molecules, 298.15 K, ±0.8 kJ/mol)

### C7H14FN

isomer	relative enthalpy (kJ/mol)
C/N=C(\CF)C(C)(C)C	0
C/N=C(/CF)C(C)(C)C	16

### C4H7NO4S

isomer	relative enthalpy (kJ/mol)
CS(=O)(=O)/C=C/C[N+](=O)[O-]	0
CS(=O)(=O)/C=C\C[N+](=O)[O-]	3